Computed bonds broken and formed (isolated molecules, 298.15 K, bond dissociation enthalpies in kJ/mol, ±2 kJ/mol)

CN(C)CC(=O)CBr + CCl (chloromethane) -> CN(C)C (trimethylamine) + O=C(CCl)CBr
Broken: N-C in CN(C)CC(=O)CBr 306.5, C-Cl in CCl (chloromethane) 349.7
Formed: N-C in CN(C)C (trimethylamine) 329.9, C-Cl in O=C(CCl)CBr 315.5
ΔH = 656.2 - 645.4 = 10.8 kJ/mol

COCCP(=O)(OC)OC + BrBr (bromine) -> COCBr + COP(=O)(CBr)OC
Broken: C-C in COCCP(=O)(OC)OC 363.7, Br-Br in BrBr (bromine) 192.5
Formed: C-Br in COCBr 290.0, C-Br in COP(=O)(CBr)OC 283.3
ΔH = 556.2 - 573.3 = -17.1 kJ/mol

O=CCC(=O)C=CCCO + Cl (hydrogen chloride) -> O=CCC(=O)Cl + C=CCCO
Broken: C-C in O=CCC(=O)C=CCCO 408.6, Cl-H in Cl (hydrogen chloride) 431.1
Formed: C-Cl in O=CCC(=O)Cl 348.1, C-H in C=CCCO 465.8
ΔH = 839.7 - 813.9 = 25.8 kJ/mol